Isomers, calculated (isolated molecules, 298.15 K)

C7H10BNO2 (±0.2 kcal/mol)

| isomer | relative enthalpy (kcal/mol) |
| --- | --- |
| C#C[C@H](C=C)N/C=C/B(O)O | 0.6 |
| C#C[C@H](C=C)N/C=C\B(O)O | 0.0 |

C6H7NO2S (±0.5 kcal/mol)

| isomer | relative enthalpy (kcal/mol) |
| --- | --- |
| COC(=O)c1nc(C)cs1 | 1.5 |
| CC(=O)c1nc(CO)cs1 | 8.3 |
| CC(=O)c1csc(CO)n1 | 8.2 |
| COc1nc(C(C)=O)cs1 | 12.6 |
| COC(=O)c1csc(C)n1 | 0.0 |

C12H19N3OS (±0.3 kcal/mol)

| isomer | relative enthalpy (kcal/mol) |
| --- | --- |
| C1CC[C@H]2C[C@@H](COc3nnns3)CC[C@H]2C1 | 8.4 |
| C1CC[C@H]2C[C@H](COc3nnns3)CC[C@H]2C1 | 6.9 |
| C1CC[C@H]2C[C@H](COc3nnns3)CC[C@@H]2C1 | 1.5 |
| C1CC[C@H]2C[C@@H](COc3nnns3)CC[C@@H]2C1 | 0.0 |

C8H16O2Si (±0.5 kcal/mol)

| isomer | relative enthalpy (kcal/mol) |
| --- | --- |
| CC(C)(C)[C@H](O)/C=C/C(=O)[SiH3] | 47.4 |
| C[Si](C)(C)[C@H]1C[C@@H]1CC(=O)O | 0.0 |